Calculated forces (±0.009 eV/Å), one bond to hydrogen stretched or pressed. Atoms in the order of the SMILES, hydrogens last

| molecule | bond | relaxed length (Å) | length (Å) | force on H, away from its neighbour (eV/Å) | energy above the relaxed shape (eV) |
| --- | --- | --- | --- | --- | --- |
| C[S@@](=O)C[Si](C)(C)C | C6–H16 | 1.09 | 1.01 | 3.71 | 0.15 |